# Conformers, computed (gas phase, atoms numbered as in the SMILES, hydrogens last, machine-learned potential, ±0.4 kJ/mol)

## CN(C)CC[C@H](Cl)C(N)=O

| conformer | shape | energy above the lowest (kJ/mol) |
| --- | --- | --- |
| 1 | C1-N2-C4-C5 -161°; N2-C4-C5-C6 55°; C4-C5-C6-Cl7 55°; C5-C6-C8-N9 135°; C6-C8-N9-H22 -19° | 0.0 |
| 2 | C1-N2-C4-C5 -68°; N2-C4-C5-C6 -53°; C4-C5-C6-Cl7 -67°; C5-C6-C8-N9 116°; C6-C8-N9-H22 178° | 0.3 |
| 3 | C1-N2-C4-C5 65°; N2-C4-C5-C6 49°; C4-C5-C6-Cl7 180°; C5-C6-C8-N9 -95°; C6-C8-N9-H22 19°; hydrogen bond N9-H···N2 2.25 Å | 6.9 |
| 4 | C1-N2-C4-C5 -168°; N2-C4-C5-C6 54°; C4-C5-C6-Cl7 -168°; C5-C6-C8-N9 -175°; C6-C8-N9-H22 -20° | 7.7 |
| 5 | C1-N2-C4-C5 -167°; N2-C4-C5-C6 63°; C4-C5-C6-Cl7 39°; C5-C6-C8-N9 72°; C6-C8-N9-H22 -18°; hydrogen bond N9-H···N2 2.00 Å | 8.3 |

## CN(C)CC[C@H](Cl)Cc1ccccc1

| conformer | shape | energy above the lowest (kJ/mol) |
| --- | --- | --- |
| 1 | C1-N2-C4-C5 -171°; N2-C4-C5-C6 48°; C4-C5-C6-Cl7 -177°; C5-C6-C8-C9 -173°; C6-C8-C9-C10 -103° | 0.0 |
| 2 | C1-N2-C4-C5 166°; N2-C4-C5-C6 -58°; C4-C5-C6-Cl7 -67°; C5-C6-C8-C9 53°; C6-C8-C9-C10 -93° | 0.9 |
| 3 | C1-N2-C4-C5 67°; N2-C4-C5-C6 52°; C4-C5-C6-Cl7 -163°; C5-C6-C8-C9 -69°; C6-C8-C9-C10 -62° | 1.8 |
| 4 | C1-N2-C4-C5 67°; N2-C4-C5-C6 49°; C4-C5-C6-Cl7 -174°; C5-C6-C8-C9 50°; C6-C8-C9-C10 74° | 2.2 |
| 5 | C1-N2-C4-C5 171°; N2-C4-C5-C6 -171°; C4-C5-C6-Cl7 -65°; C5-C6-C8-C9 -67°; C6-C8-C9-C10 -75° | 3.5 |

## CN(C)CC[C@H](Cl)c1ccc(N)cc1

| conformer | shape | energy above the lowest (kJ/mol) |
| --- | --- | --- |
| 1 | C1-N2-C4-C5 69°; N2-C4-C5-C6 54°; C4-C5-C6-Cl7 -178°; C5-C6-C8-C9 -110°; C10-C11-N12-H28 -27° | 0.0 |
| 2 | C1-N2-C4-C5 167°; N2-C4-C5-C6 -56°; C4-C5-C6-Cl7 -65°; C5-C6-C8-C9 59°; C10-C11-N12-H28 27° | 3.3 |
| 3 | C1-N2-C4-C5 168°; N2-C4-C5-C6 -178°; C4-C5-C6-Cl7 -175°; C5-C6-C8-C9 52°; C10-C11-N12-H28 156° | 8.3 |
| 4 | C1-N2-C4-C5 69°; N2-C4-C5-C6 170°; C4-C5-C6-Cl7 -175°; C5-C6-C8-C9 -123°; C10-C11-N12-H28 -157° | 8.5 |
| 5 | C1-N2-C4-C5 68°; N2-C4-C5-C6 176°; C4-C5-C6-Cl7 -64°; C5-C6-C8-C9 -122°; C10-C11-N12-H28 -26° | 8.8 |

## CN(C)CC[C@H](Cl)c1cccs1

| conformer | shape | energy above the lowest (kJ/mol) |
| --- | --- | --- |
| 1 | C1-N2-C4-C5 -168°; N2-C4-C5-C6 54°; C4-C5-C6-Cl7 -178°; C5-C6-C8-C9 -117° | 0.0 |
| 2 | C1-N2-C4-C5 -71°; N2-C4-C5-C6 -56°; C4-C5-C6-Cl7 -65°; C5-C6-C8-C9 -128° | 2.2 |
| 3 | C1-N2-C4-C5 -71°; N2-C4-C5-C6 -55°; C4-C5-C6-Cl7 -65°; C5-C6-C8-C9 65° | 5.2 |
| 4 | C1-N2-C4-C5 -170°; N2-C4-C5-C6 170°; C4-C5-C6-Cl7 -174°; C5-C6-C8-C9 -125° | 7.7 |
| 5 | C1-N2-C4-C5 -70°; N2-C4-C5-C6 -177°; C4-C5-C6-Cl7 -175°; C5-C6-C8-C9 -126° | 7.8 |

## COC(=O)[C@H](Cl)CCC(C)C

| conformer | shape | energy above the lowest (kJ/mol) |
| --- | --- | --- |
| 1 | C1-O2-C3-O4 -3°; O2-C3-C5-Cl6 -89°; C3-C5-C7-C8 -67°; C5-C7-C8-C9 176°; C7-C8-C9-C10 -174° | 0.0 |
| 2 | C1-O2-C3-O4 2°; O2-C3-C5-Cl6 64°; C3-C5-C7-C8 -55°; C5-C7-C8-C9 -57°; C7-C8-C9-C10 -179° | 1.2 |
| 3 | C1-O2-C3-O4 -3°; O2-C3-C5-Cl6 -83°; C3-C5-C7-C8 177°; C5-C7-C8-C9 55°; C7-C8-C9-C10 58° | 1.5 |
| 4 | C1-O2-C3-O4 3°; O2-C3-C5-Cl6 68°; C3-C5-C7-C8 -61°; C5-C7-C8-C9 176°; C7-C8-C9-C10 61° | 1.6 |
| 5 | C1-O2-C3-O4 -3°; O2-C3-C5-Cl6 -80°; C3-C5-C7-C8 -175°; C5-C7-C8-C9 -176°; C7-C8-C9-C10 176° | 1.8 |

## COC(=O)[C@H](Cl)CCCCO

| conformer | shape | energy above the lowest (kJ/mol) |
| --- | --- | --- |
| 1 | C1-O2-C3-O4 -3°; O2-C3-C5-Cl6 -80°; C3-C5-C7-C8 -67°; C5-C7-C8-C9 159°; C7-C8-C9-C10 -63°; hydrogen bond O11-H···O4 2.06 Å | 0.0 |
| 2 | C1-O2-C3-O4 -3°; O2-C3-C5-Cl6 -85°; C3-C5-C7-C8 -67°; C5-C7-C8-C9 180°; C7-C8-C9-C10 -179° | 9.6 |
| 3 | C1-O2-C3-O4 -3°; O2-C3-C5-Cl6 -79°; C3-C5-C7-C8 -175°; C5-C7-C8-C9 -177°; C7-C8-C9-C10 -57° | 9.9 |
| 4 | C1-O2-C3-O4 -3°; O2-C3-C5-Cl6 -83°; C3-C5-C7-C8 178°; C5-C7-C8-C9 59°; C7-C8-C9-C10 176° | 11.1 |
| 5 | C1-O2-C3-O4 -2°; O2-C3-C5-Cl6 -89°; C3-C5-C7-C8 -63°; C5-C7-C8-C9 -62°; C7-C8-C9-C10 -175° | 11.2 |